Calculated dissociation curves (gas phase, molecules kept rigid in the shapes that they have in contact, zero with the same shapes far apart, machine-learned potential, ±0.4 kJ/mol)

c1ccoc1 and CC=O, C···C

| distance (Å) | energy (kJ/mol) |
| --- | --- |
| 2.84 | -6 |
| 3.04 | -13 |
| 3.24 | -14 |
| 3.44 | -14 |
| 3.64 | -12 |
| 3.94 | -9 |
| 4.24 | -7 |
| 4.74 | -4 |
| 5.24 | -3 |
| 6.24 | -1 |
| 7.24 | -1 |
| 9.24 | 0 |

F/C=C/CCl and FC(F)F, Cl···C

| distance (Å) | energy (kJ/mol) |
| --- | --- |
| 3.20 | -5 |
| 3.40 | -11 |
| 3.60 | -13 |
| 3.80 | -12 |
| 4.00 | -11 |
| 4.30 | -8 |
| 4.60 | -6 |
| 5.10 | -4 |
| 5.60 | -2 |
| 6.60 | -1 |
| 7.60 | 0 |
| 9.60 | 0 |

CC(=O)[C@@H](C)O and c1cnc[nH]1, O···H

| distance (Å) | energy (kJ/mol) |
| --- | --- |
| 1.53 | -11 |
| 1.73 | -29 |
| 1.93 | -33 |
| 2.13 | -31 |
| 2.33 | -27 |
| 2.63 | -20 |
| 2.93 | -15 |
| 3.43 | -10 |
| 3.93 | -6 |
| 4.93 | -3 |
| 5.93 | -2 |
| 7.93 | -1 |

C[N+](C)(C)C and CCO, C···O

| distance (Å) | energy (kJ/mol) |
| --- | --- |
| 2.89 | -39 |
| 3.09 | -48 |
| 3.29 | -51 |
| 3.49 | -49 |
| 3.69 | -46 |
| 3.99 | -40 |
| 4.29 | -34 |
| 4.79 | -27 |
| 5.29 | -21 |
| 6.29 | -14 |
| 7.29 | -10 |
| 9.29 | -6 |

CC and c1ccc2ccccc2c1, C···C

| distance (Å) | energy (kJ/mol) |
| --- | --- |
| 3.25 | -5 |
| 3.45 | -9 |
| 3.65 | -10 |
| 3.85 | -10 |
| 4.05 | -8 |
| 4.35 | -6 |
| 4.65 | -5 |
| 5.15 | -3 |
| 5.65 | -2 |
| 6.65 | -1 |
| 7.65 | 0 |
| 9.65 | 0 |

C#CC(=O)O and CN, H···N

| distance (Å) | energy (kJ/mol) |
| --- | --- |
| 1.28 | -18 |
| 1.48 | -56 |
| 1.68 | -64 |
| 1.88 | -60 |
| 2.08 | -51 |
| 2.38 | -38 |
| 2.68 | -27 |
| 3.18 | -16 |
| 3.68 | -9 |
| 4.68 | -4 |
| 5.68 | -2 |
| 7.68 | 0 |